Calculated positions (Å), a relaxed molecule. Atoms in no particular order

28
C11H12BClO3
H 0.378 -0.033 0.832
C -0.985 0.247 -0.752
H -1.259 -2.617 -1.051
O -0.769 -3.033 -0.338
C 1.309 1.174 -0.714
H 0.315 -3.529 1.767
C 2.462 2.235 -2.569
H -3.816 -2.114 0.582
H 2.535 2.460 -3.623
H -1.545 -0.394 1.706
O -0.215 -2.746 1.931
C -1.897 -1.113 0.962
H 2.264 1.411 1.192
C 2.316 1.640 0.136
C 3.377 2.398 -0.342
H -3.211 -0.974 3.366
C 3.438 2.698 -1.695
H -4.722 -1.897 2.835
C 1.412 1.472 -2.077
O -2.054 -0.451 -0.310
C -3.255 -1.603 1.356
H 4.147 2.756 0.325
C 0.203 0.397 -0.146
C -3.757 -1.483 2.583
B -0.897 -2.349 0.829
Cl 4.752 3.645 -2.306
H -1.206 0.710 -1.704
H 0.677 1.092 -2.774

SMILES: C=C[C@H](O/C=C/c1ccc(Cl)cc1)B(O)O